## Calculated bonds broken and formed (gas phase, 298.15 K, bond dissociation enthalpies in kcal/mol, ±0.5 kcal/mol)

C#Cc1ccccc1C(C)(C)C + BrBr -> CC(C)(C)c1ccccc1Br + C#CBr: ΔH 10.5 kcal/mol
  broken: C-C in C#Cc1ccccc1C(C)(C)C 136.4, Br-Br in BrBr 46.0
  formed: C-Br in CC(C)(C)c1ccccc1Br 76.6, C-Br in C#CBr 95.3

C#Cc1ccccc1C(C)=O + N -> C#Cc1ccccc1C(N)=O + C: ΔH -13.0 kcal/mol
  broken: C-C in C#Cc1ccccc1C(C)=O 83.4, N-H in N 107.2
  formed: C-N in C#Cc1ccccc1C(N)=O 98.9, C-H in C 104.7

C#Cc1ccccc1C=C + CCl -> C + C#Cc1cccc(Cl)c1C=C: ΔH -2.5 kcal/mol
  broken: H-C in C#Cc1ccccc1C=C 112.2, C-Cl in CCl 83.6
  formed: H-C in C 104.7, C-Cl in C#Cc1cccc(Cl)c1C=C 93.6

C#Cc1ccccc1F + Cl -> C#Cc1ccc(Cl)cc1F + [H][H]: ΔH 15.7 kcal/mol
  broken: C-H in C#Cc1ccccc1F 113.3, Cl-H in Cl 103.0
  formed: C-Cl in C#Cc1ccc(Cl)cc1F 96.5, H-H in [H][H] 104.1

C#Cc1ccccc1N + F -> C#CF + Nc1ccccc1: ΔH 35.9 kcal/mol
  broken: C-C in C#Cc1ccccc1N 142.4, F-H in F 136.3
  formed: C-F in C#CF 129.6, C-H in Nc1ccccc1 113.2